**Conformers of C=CC/C(O)=C/C(=O)CCO, computed (isolated molecules, atoms numbered as in the SMILES, hydrogens last, ±0.4 kJ/mol)**

conformer: shape | energy above the lowest (kJ/mol)
- 1: C1-C2-C3-C4 116°; C2-C3-C4-O5 165°; C3-C4-O5-H17 179°; C4-C6-C7-O8 0°; C6-C7-C9-C10 -173°; hydrogen bond O5-H···O8 1.66 Å; hydrogen bond O11-H···O8 2.14 Å | 0.0
- 2: C1-C2-C3-C4 -124°; C2-C3-C4-O5 -64°; C3-C4-O5-H17 179°; C4-C6-C7-O8 0°; C6-C7-C9-C10 173°; hydrogen bond O5-H···O8 1.66 Å; hydrogen bond O11-H···O8 2.13 Å | 0.8
- 3: C1-C2-C3-C4 115°; C2-C3-C4-O5 -73°; C3-C4-O5-H17 178°; C4-C6-C7-O8 0°; C6-C7-C9-C10 -173°; hydrogen bond O5-H···O8 1.66 Å; hydrogen bond O11-H···O8 2.13 Å | 3.1
- 4: C1-C2-C3-C4 4°; C2-C3-C4-O5 77°; C3-C4-O5-H17 -179°; C4-C6-C7-O8 0°; C6-C7-C9-C10 173°; hydrogen bond O5-H···O8 1.66 Å; hydrogen bond O11-H···O8 2.13 Å | 4.2
- 5: C1-C2-C3-C4 6°; C2-C3-C4-O5 77°; C3-C4-O5-H17 -179°; C4-C6-C7-O8 0°; C6-C7-C9-C10 -176°; hydrogen bond O5-H···O8 1.66 Å; hydrogen bond O11-H···O8 2.14 Å | 4.3